Conformers of COc1ccc([C@@H]2C=C2CCO)cc1 (calculated, isolated molecules, atoms numbered as in the SMILES, hydrogens last, ±0.004 eV)

conformer: shape | relative energy (eV)
- 1: C1-O2-C3-C4 -1°; C5-C6-C7-C8 -171°; C8-C9-C10-C11 -136°; C9-C10-C11-O12 65°; C10-C11-O12-H26 -76° | 0.000
- 2: C1-O2-C3-C4 -1°; C5-C6-C7-C8 -150°; C8-C9-C10-C11 -1°; C9-C10-C11-O12 -64°; C10-C11-O12-H26 57° | 0.065
- 3: C1-O2-C3-C4 -1°; C5-C6-C7-C8 25°; C8-C9-C10-C11 9°; C9-C10-C11-O12 64°; C10-C11-O12-H26 -55° | 0.071
- 4: C1-O2-C3-C4 0°; C5-C6-C7-C8 120°; C8-C9-C10-C11 131°; C9-C10-C11-O12 63°; C10-C11-O12-H26 -61° | 0.176
- 5: C1-O2-C3-C4 180°; C5-C6-C7-C8 124°; C8-C9-C10-C11 129°; C9-C10-C11-O12 64°; C10-C11-O12-H26 -61° | 0.180